Interaction energies (calculated, gas phase, molecules kept rigid in the shapes that they have in contact, zero with the same shapes far apart, ±0.004 eV):

C=CC[C@@H]1CS1 and dimethylamine (CNC), C···N

distance (Å): interaction energy (eV)
- 3.12: -0.090
- 3.32: -0.161
- 3.52: -0.177
- 3.72: -0.167
- 3.92: -0.148
- 4.22: -0.116
- 4.52: -0.088
- 5.02: -0.054
- 5.52: -0.034
- 6.52: -0.014
- 7.52: -0.007
- 9.52: -0.002

C=CCCC=O and toluene (Cc1ccccc1), C···C

- 2.88: -0.135
- 3.08: -0.257
- 3.28: -0.285
- 3.48: -0.269
- 3.68: -0.236
- 3.98: -0.182
- 4.28: -0.136
- 4.78: -0.082
- 5.28: -0.050
- 6.28: -0.021
- 7.28: -0.011
- 9.28: -0.003

C[C@@H](C#N)CN and phenol (Oc1ccccc1), N···H

- 1.70: -0.213
- 1.90: -0.368
- 2.10: -0.404
- 2.30: -0.384
- 2.50: -0.343
- 2.80: -0.274
- 3.10: -0.213
- 3.60: -0.138
- 4.10: -0.092
- 5.10: -0.044
- 6.10: -0.023
- 8.10: -0.009

CC(=O)/C=C/[SiH3] and ethylene (C=C), C···C

- 3.03: -0.052
- 3.23: -0.102
- 3.43: -0.113
- 3.63: -0.107
- 3.83: -0.094
- 4.13: -0.072
- 4.43: -0.054
- 4.93: -0.033
- 5.43: -0.020
- 6.43: -0.009
- 7.43: -0.005
- 9.43: -0.002